Tautomeric equilibria (computed, gas phase, 298.15 K, machine-learned potential, ±0.3 kcal/mol):

tautomer A: tautomer B, ΔH (A to B) (kcal/mol), ΔG (A to B) (kcal/mol)
C=C(O)c1ccncn1: CC(=O)c1ccncn1, -7.3, -8.1
C[Si](C)(C)CC=CO: C[Si](C)(C)CCC=O, -6.9, -7.4
C=C(O)ON=CCCl: CC(=O)ON=CCCl, -22.5, -23.4
Cc1sccc1CN=O: Cc1sccc1C=NO, -18.1, -17.9
C=C(O)C(C)(O)C#N: CC(=O)C(C)(O)C#N, -13.1, -13.7
O=[N+]([O-])C#CO: O=C=C[N+](=O)[O-], -43.3, -42.3
O=C=C=[N+]([O-])O: O=C=C[N+](=O)[O-], -24.9, -24.8
O=C(Cl)C(O)CO: O=CC(O)C(O)Cl, 6.6, 7.1
OCC(O)=C(O)Cl: O=CC(O)C(O)Cl, -11.6, -10.6
OC=C(O)C(O)Cl: O=CC(O)C(O)Cl, -5.7, -5.6
O=C(CO)C(O)Cl: O=CC(O)C(O)Cl, 1.7, 2.4
C=CCC(Cl)N=O: C=CCC(Cl)=NO, -17.8, -17.7